Vibrations, calculated (gas phase, harmonic)

C=CC[N@]1C[C@@H]1c1ccc(F)cc1, C11H12FN:

Vibrational wavenumbers, cm⁻¹: 21, 53, 88, 96, 171, 194, 243, 345, 356, 406, 417, 424, 430, 485, 514, 578, 624, 645, 700, 745, 801, 830, 839, 862, 897, 941, 943, 958, 973, 977, 1009, 1024, 1035, 1049, 1101, 1115, 1130, 1160, 1179, 1193, 1224, 1266, 1280, 1305, 1313, 1323, 1336, 1368, 1405, 1450, 1462, 1495, 1513, 1556, 1641, 1659, 1695, 2995, 3056, 3113, 3139, 3146, 3166, 3187, 3197, 3206, 3217, 3218, 3233
Zero-point energy: 5.562 eV
Entropy at 298.15 K (vibrations below 60 cm^-1 counted as 60): 446.3 J/(mol K)
Rotational constants (GHz): 1.353, 0.547, 0.459

C=CCO[N+](=O)[O-], C3H5NO3:

Vibrational wavenumbers, cm⁻¹: 66, 97, 123, 317, 373, 428, 554, 651, 706, 776, 870, 935, 962, 968, 1013, 1039, 1185, 1298, 1314, 1323, 1386, 1461, 1489, 1697, 1706, 3088, 3147, 3152, 3176, 3248
Zero-point energy: 2.390 eV
Entropy at 298.15 K (vibrations below 60 cm^-1 counted as 60): 349.6 J/(mol K)
Rotational constants (GHz): 5.700, 1.838, 1.595

NC(=O)CC(=O)/C=C/CC(=O)O, C7H9NO4:

Vibrational wavenumbers, cm⁻¹: 21, 30, 38, 54, 70, 128, 151, 244, 260, 309, 378, 412, 454, 493, 517, 544, 568, 593, 644, 649, 669, 724, 810, 870, 892, 922, 956, 975, 1009, 1111, 1141, 1160, 1194, 1220, 1225, 1290, 1319, 1335, 1380, 1392, 1421, 1437, 1457, 1616, 1701, 1729, 1765, 1821, 3044, 3046, 3111, 3125, 3171, 3192, 3547, 3704, 3770
Zero-point energy: 4.389 eV
Entropy at 298.15 K (vibrations below 60 cm^-1 counted as 60): 476.1 J/(mol K)
Rotational constants (GHz): 2.243, 0.326, 0.297

NC(=O)CC(=O)/C=C\CC(=O)O, C7H9NO4:

Vibrational wavenumbers, cm⁻¹: 15, 29, 38, 59, 81, 102, 192, 219, 314, 322, 379, 449, 462, 472, 488, 513, 583, 610, 645, 654, 714, 739, 776, 887, 893, 942, 947, 960, 1032, 1069, 1098, 1152, 1162, 1213, 1220, 1251, 1294, 1357, 1390, 1405, 1420, 1431, 1462, 1615, 1670, 1735, 1766, 1821, 3038, 3066, 3096, 3111, 3174, 3192, 3547, 3705, 3773
Zero-point energy: 4.386 eV
Entropy at 298.15 K (vibrations below 60 cm^-1 counted as 60): 472.6 J/(mol K)
Rotational constants (GHz): 3.083, 0.317, 0.290

COc1cscc1C(N)=O, C6H7NO2S:

Vibrational wavenumbers, cm⁻¹: 55, 101, 160, 190, 227, 256, 270, 310, 376, 380, 474, 554, 596, 598, 623, 656, 708, 777, 780, 849, 887, 909, 1042, 1108, 1122, 1186, 1190, 1213, 1241, 1375, 1436, 1461, 1502, 1503, 1518, 1602, 1628, 1746, 3030, 3101, 3165, 3261, 3269, 3592, 3739
Zero-point energy: 3.457 eV
Entropy at 298.15 K (vibrations below 60 cm^-1 counted as 60): 406.5 J/(mol K)
Rotational constants (GHz): 1.402, 1.139, 0.631

COC(=O)CNC(=O)[C@H](N)CO, C6H12N2O4:

Vibrational wavenumbers, cm⁻¹: 20, 40, 46, 64, 141, 158, 173, 202, 222, 264, 287, 327, 350, 379, 414, 456, 556, 576, 600, 633, 681, 718, 755, 853, 883, 910, 994, 1025, 1049, 1083, 1104, 1130, 1165, 1186, 1197, 1219, 1225, 1252, 1269, 1300, 1330, 1390, 1405, 1413, 1456, 1463, 1481, 1498, 1509, 1511, 1568, 1662, 1729, 1808, 2990, 3059, 3069, 3085, 3087, 3143, 3152, 3185, 3492, 3589, 3592, 3724
Zero-point energy: 5.412 eV
Entropy at 298.15 K (vibrations below 60 cm^-1 counted as 60): 479.3 J/(mol K)
Rotational constants (GHz): 1.850, 0.445, 0.424